## Computed geometry (isolated molecules, Å, at the energy minimum)

23
C10H10BrNO
H 0.39 -0.88 3.85
C 0.40 0.14 -3.56
C -0.69 0.93 -3.68
H 1.00 -0.24 -4.37
H -1.15 0.57 3.65
H 1.91 -1.29 0.68
C -1.20 0.58 2.56
H 0.26 -2.01 2.50
H -1.34 1.61 2.25
H -1.55 1.26 0.20
C -0.72 0.70 -0.18
C 0.63 -1.03 2.80
Br -1.52 1.63 -5.18
C 0.18 0.00 0.65
H 1.72 -1.02 2.72
H -2.07 -0.00 2.24
C 1.42 -0.77 -1.31
O -1.26 1.26 -2.49
C 1.23 -0.74 0.06
C 0.55 -0.07 -2.14
H 2.24 -1.35 -1.72
N 0.05 0.05 2.04
C -0.48 0.64 -1.54
SMILES: CN(C)c1ccc2cc(Br)oc2c1

33
C12H15N5S
H 2.15 2.28 0.38
H -1.54 3.54 -1.27
H -2.86 2.65 -2.04
H 1.64 -3.47 1.10
H -1.25 -3.71 -2.06
H -0.97 -0.98 0.93
C 0.40 0.66 2.73
N 1.23 0.89 3.73
C 1.52 -1.76 -0.19
S 1.33 0.45 -1.79
H 2.29 -1.21 0.33
C 0.60 1.16 1.44
H -1.90 -0.12 -0.31
C 0.15 -3.73 -0.42
H -0.59 -1.45 -2.83
H -2.05 0.36 1.39
N -0.28 0.95 0.42
N 2.33 1.61 3.55
N 2.61 2.09 2.35
H -2.49 2.37 -0.34
H 0.49 2.41 -0.80
C -0.11 -1.90 -1.97
C 1.80 1.88 1.32
C -1.36 -0.01 0.63
H -0.46 0.06 2.98
N -1.17 1.48 -1.71
C 1.15 -3.03 0.25
C 0.03 1.42 -0.91
H -0.14 -4.71 -0.08
C 0.88 -1.19 -1.29
C -2.05 2.58 -1.32
H -0.89 1.56 -2.68
C -0.48 -3.16 -1.53
SMILES: CN[C@H](Sc1ccccc1)N(C)c1cnnnc1

29
C14H13ClS
C 1.54 -2.25 -2.18
C 0.38 1.26 2.63
C -2.00 1.08 1.19
H -3.02 -1.10 -0.63
Cl 1.95 -1.40 -4.71
C 1.44 -0.55 1.23
C 0.28 0.36 1.58
C -1.89 1.98 2.26
C -0.71 2.07 2.97
H 2.00 1.29 -0.69
C 2.00 0.11 -2.47
H 2.21 0.94 -3.13
C 1.88 0.29 -1.10
H -2.73 2.61 2.51
H 1.30 1.34 3.19
H 1.31 -1.51 1.73
C 1.60 -0.78 -0.25
H -2.40 0.24 -1.63
H 1.41 -3.23 -2.61
C -3.22 -0.10 -1.00
S -3.54 1.05 0.34
H 2.36 -0.11 1.63
H -4.13 -0.12 -1.60
H 1.22 -2.88 -0.16
H -0.62 2.77 3.78
H -0.97 -0.42 0.04
C -0.91 0.27 0.86
C 1.82 -1.16 -3.00
C 1.43 -2.04 -0.80
SMILES: CSc1cccc(Cc2ccc(Cl)cc2)c1

30
C10H15NO3S
C 2.48 -0.24 -3.67
C 0.89 0.90 -0.69
C -1.61 -1.10 2.20
H 2.85 1.10 -1.08
H -0.41 -2.83 1.82
C -3.40 -1.15 3.74
C 0.38 0.47 -2.08
H 3.23 0.08 -4.39
C 0.24 -1.14 0.65
H 2.93 -0.51 -2.72
H -3.02 -0.32 4.34
C -1.82 0.24 1.91
O 2.17 2.27 -2.90
H 0.36 -0.61 -2.18
H 1.04 -1.67 0.17
H -4.13 -0.78 3.03
H -3.86 -1.89 4.39
O 0.70 2.29 -0.55
C -0.57 -1.79 1.57
H 1.91 -1.08 -4.08
H 1.23 2.70 -1.25
O -2.34 -1.83 3.09
C 0.03 0.21 0.35
N 2.27 0.48 -0.53
C -1.01 0.88 0.98
S 1.36 1.14 -3.46
H -1.17 1.93 0.75
H 2.53 0.62 0.44
H -0.63 0.86 -2.20
H -2.61 0.79 2.39
SMILES: COc1ccc([C@](N)(O)C[S@](C)=O)cc1